## Enthalpies of isomers (calculated, gas phase, 298.15 K)

### C8H11NO5 (±1 kJ/mol)

{"isomer": "CC(=O)O[C@H]1CCC(=O)[C@H]([N+](=O)[O-])C1", "delta_h_relative_to_the_lowest_isomer_listed_kj_per_mol": 0.0}
{"isomer": "CC(=O)O[C@H]1CCC(=O)[C@@H]([N+](=O)[O-])C1", "delta_h_relative_to_the_lowest_isomer_listed_kj_per_mol": 4.6}

### C11H12N2O2 (±3 kJ/mol)

{"isomer": "CC(=O)[C@](O)(C#N)Cc1ccc(N)cc1", "delta_h_relative_to_the_lowest_isomer_listed_kj_per_mol": 63.8}
{"isomer": "N#C[C@](O)(CC(N)=O)Cc1ccccc1", "delta_h_relative_to_the_lowest_isomer_listed_kj_per_mol": 0.0}
{"isomer": "N#C[C@](O)(Cc1ccc(N)cc1)[C@H]1CO1", "delta_h_relative_to_the_lowest_isomer_listed_kj_per_mol": 180.9}
{"isomer": "N#C[C@](O)(C[C@@H]1CO1)c1ccc(N)cc1", "delta_h_relative_to_the_lowest_isomer_listed_kj_per_mol": 182.7}
{"isomer": "CC(=O)CC[C@](O)(C#N)c1ccncc1", "delta_h_relative_to_the_lowest_isomer_listed_kj_per_mol": 87.1}